Computed conformers (isolated molecules, atoms numbered as in the SMILES, hydrogens last, machine-learned potential, ±0.1 kcal/mol)

C=NCS:

conformer: shape, ΔE (kcal/mol)
- 1: C1-N2-C3-S4 -112°; N2-C3-S4-H9 -61°, 0.00
- 2: C1-N2-C3-S4 -113°; N2-C3-S4-H9 -169°, 1.81
- 3: C1-N2-C3-S4 -180°; N2-C3-S4-H9 -179°, 3.87

Nc1nc(OC[C@H]2CCCN2)c(/N=C/[C@@H]2CC[C@@H]3CCCC[C@H]32)o1:

- 1: H25-N1-C2-N3 -154°; N3-C4-O5-C6 178°; C4-O5-C6-C7 -180°; O5-C6-C7-C8 -60°; C4-C12-N13-C14 180°; C17 on C18 equatorial; C15 on C23 equatorial, 0.00
- 2: H25-N1-C2-N3 -21°; N3-C4-O5-C6 17°; C4-O5-C6-C7 141°; O5-C6-C7-C8 -63°; C4-C12-N13-C14 -18°; C17 on C18 equatorial; C15 on C23 equatorial, 1.41
- 3: H25-N1-C2-N3 -155°; N3-C4-O5-C6 4°; C4-O5-C6-C7 159°; O5-C6-C7-C8 -62°; C4-C12-N13-C14 -20°; C17 on C18 equatorial; C15 on C23 equatorial, 1.46
- 4: H25-N1-C2-N3 -23°; N3-C4-O5-C6 -50°; C4-O5-C6-C7 -84°; O5-C6-C7-C8 67°; C4-C12-N13-C14 25°; C17 on C18 equatorial; C15 on C23 equatorial, 2.00
- 5: H25-N1-C2-N3 154°; N3-C4-O5-C6 -49°; C4-O5-C6-C7 -89°; O5-C6-C7-C8 66°; C4-C12-N13-C14 18°; C17 on C18 equatorial; C15 on C23 equatorial, 2.15